Computed conformers (isolated molecules, atoms numbered as in the SMILES, hydrogens last, ±0.1 kcal/mol)

CC(=O)OCC(=N)OCF

conformer,shape,energy above the lowest (kcal/mol)
1,C1-C2-O4-C5 180°; C2-O4-C5-C6 -180°; O4-C5-C6-N7 -1°; C5-C6-O8-C9 180°; C6-O8-C9-F10 -180°,0.00
2,C1-C2-O4-C5 180°; C2-O4-C5-C6 87°; O4-C5-C6-N7 6°; C5-C6-O8-C9 -179°; C6-O8-C9-F10 180°,0.13
3,C1-C2-O4-C5 -179°; C2-O4-C5-C6 83°; O4-C5-C6-N7 -88°; C5-C6-O8-C9 -174°; C6-O8-C9-F10 81°,0.94

CC(=O)OCC(=N)OC[SiH3]

conformer,shape,energy above the lowest (kcal/mol)
1,C1-C2-O4-C5 -179°; C2-O4-C5-C6 178°; O4-C5-C6-N7 -1°; C5-C6-O8-C9 -179°; C6-O8-C9-Si10 -56°,0.00
2,C1-C2-O4-C5 180°; C2-O4-C5-C6 -180°; O4-C5-C6-N7 0°; C5-C6-O8-C9 -180°; C6-O8-C9-Si10 180°,0.72
3,C1-C2-O4-C5 -180°; C2-O4-C5-C6 89°; O4-C5-C6-N7 7°; C5-C6-O8-C9 -179°; C6-O8-C9-Si10 -178°,0.90
4,C1-C2-O4-C5 180°; C2-O4-C5-C6 177°; O4-C5-C6-N7 -1°; C5-C6-O8-C9 -180°; C6-O8-C9-Si10 85°,1.23
5,C1-C2-O4-C5 -180°; C2-O4-C5-C6 87°; O4-C5-C6-N7 8°; C5-C6-O8-C9 -178°; C6-O8-C9-Si10 86°,1.41

CC(=O)OCC(=N)OCc1ccc(F)cc1

conformer,shape,energy above the lowest (kcal/mol)
1,C1-C2-O4-C5 180°; C2-O4-C5-C6 179°; O4-C5-C6-N7 0°; C5-C6-O8-C9 -177°; C6-O8-C9-C10 84°,0.00
2,C1-C2-O4-C5 179°; C2-O4-C5-C6 -91°; O4-C5-C6-N7 -6°; C5-C6-O8-C9 175°; C6-O8-C9-C10 -84°,0.17
3,C1-C2-O4-C5 180°; C2-O4-C5-C6 180°; O4-C5-C6-N7 1°; C5-C6-O8-C9 -180°; C6-O8-C9-C10 -179°,0.48
4,C1-C2-O4-C5 -180°; C2-O4-C5-C6 87°; O4-C5-C6-N7 8°; C5-C6-O8-C9 -178°; C6-O8-C9-C10 -176°,0.55

CC(=O)OCOC(=N)CBr

conformer,shape,energy above the lowest (kcal/mol)
1,C1-C2-O4-C5 178°; C2-O4-C5-O6 -82°; O4-C5-O6-C7 -80°; C5-O6-C7-N8 -3°; O6-C7-C9-Br10 178°,0.00
2,C1-C2-O4-C5 -177°; C2-O4-C5-O6 81°; O4-C5-O6-C7 79°; C5-O6-C7-N8 3°; O6-C7-C9-Br10 178°,0.01
3,C1-C2-O4-C5 -179°; C2-O4-C5-O6 81°; O4-C5-O6-C7 -178°; C5-O6-C7-N8 -4°; O6-C7-C9-Br10 178°,0.20
4,C1-C2-O4-C5 -178°; C2-O4-C5-O6 81°; O4-C5-O6-C7 177°; C5-O6-C7-N8 -4°; O6-C7-C9-Br10 173°,0.26
5,C1-C2-O4-C5 176°; C2-O4-C5-O6 -173°; O4-C5-O6-C7 80°; C5-O6-C7-N8 2°; O6-C7-C9-Br10 -178°,0.82

CC(=O)OCOC(=N)CC=O

conformer,shape,energy above the lowest (kcal/mol)
1,C1-C2-O4-C5 -180°; C2-O4-C5-O6 79°; O4-C5-O6-C7 79°; C5-O6-C7-N8 5°; O6-C7-C9-C10 65°,0.00
2,C1-C2-O4-C5 -179°; C2-O4-C5-O6 81°; O4-C5-O6-C7 81°; C5-O6-C7-N8 1°; O6-C7-C9-C10 -64°,0.30
3,C1-C2-O4-C5 -179°; C2-O4-C5-O6 81°; O4-C5-O6-C7 -179°; C5-O6-C7-N8 -3°; O6-C7-C9-C10 62°,0.41
4,C1-C2-O4-C5 177°; C2-O4-C5-O6 -176°; O4-C5-O6-C7 81°; C5-O6-C7-N8 2°; O6-C7-C9-C10 -179°; hydrogen bond N8-H···O11 2.08 Å,0.57
5,C1-C2-O4-C5 -178°; C2-O4-C5-O6 82°; O4-C5-O6-C7 74°; C5-O6-C7-N8 -16°; O6-C7-C9-C10 -75°,1.44

CC(=O)OCOC(=N)CCO

conformer,shape,energy above the lowest (kcal/mol)
1,C1-C2-O4-C5 179°; C2-O4-C5-O6 -73°; O4-C5-O6-C7 135°; C5-O6-C7-N8 17°; O6-C7-C9-C10 67°; hydrogen bond O11-H···O3 2.02 Å,0.00
2,C1-C2-O4-C5 179°; C2-O4-C5-O6 69°; O4-C5-O6-C7 79°; C5-O6-C7-N8 8°; O6-C7-C9-C10 59°,1.81
3,C1-C2-O4-C5 -178°; C2-O4-C5-O6 83°; O4-C5-O6-C7 -178°; C5-O6-C7-N8 -3°; O6-C7-C9-C10 55°,2.76
4,C1-C2-O4-C5 -178°; C2-O4-C5-O6 82°; O4-C5-O6-C7 -179°; C5-O6-C7-N8 -5°; O6-C7-C9-C10 158°; hydrogen bond N8-H···O11 2.21 Å,3.52
5,C1-C2-O4-C5 179°; C2-O4-C5-O6 -78°; O4-C5-O6-C7 177°; C5-O6-C7-N8 5°; O6-C7-C9-C10 66°,4.29